## Computed reaction energies (gas phase, 298.15 K, ±0.02 to 0.05 eV)

{"reaction": "CCOc1cccc(Br)c1 + nitric acid, O[N+](=O)[O-] = CCOc1cccc(Br)c1[N+](=O)[O-] + water, O", "type": "nitration of the aromatic ring with nitric acid", "heat_of_reaction_ev": -0.939}
{"reaction": "CCOc1cccc(Br)c1 + chlorine, ClCl = CCOc1cccc(Br)c1Cl + hydrogen chloride, Cl", "type": "chlorination of the aromatic ring", "heat_of_reaction_ev": -1.104}
{"reaction": "CCOc1cccc(Br)c1 + chlorine, ClCl = CC(Cl)Oc1cccc(Br)c1 + hydrogen chloride, Cl", "type": "chlorination of a saturated carbon", "heat_of_reaction_ev": -1.388}
{"reaction": "CCOc1cccc(Br)c1 + chlorine, ClCl = CCOc1ccc(Cl)c(Br)c1 + hydrogen chloride, Cl", "type": "chlorination of the aromatic ring", "heat_of_reaction_ev": -1.167}
{"reaction": "CC(=O)CCO[SiH2]CCO + chlorine, ClCl = O=C(CCl)CCO[SiH2]CCO + hydrogen chloride, Cl", "type": "chlorination of a saturated carbon", "heat_of_reaction_ev": -1.044}
{"reaction": "CC(=O)CCO[SiH2]CCO + methylamine, CN = CN=C(C)CCO[SiH2]CCO + water, O", "type": "imine formation with methylamine", "heat_of_reaction_ev": 0.118}
{"reaction": "CC(=O)CCO[SiH2]CCO + hydrogen cyanide, C#N = CC(O)(C#N)CCO[SiH2]CCO", "type": "addition of hydrogen cyanide to the carbonyl group", "heat_of_reaction_ev": -0.491}
{"reaction": "CC(=O)CCO[SiH2]CCO + hydroxylamine, NO = CC(CCO[SiH2]CCO)=NO + water, O", "type": "oxime formation", "heat_of_reaction_ev": -0.479}
{"reaction": "N#Cc1nc(S)cs1 + water, O = NC(=O)c1nc(S)cs1", "type": "addition of water to the C≡N bond", "heat_of_reaction_ev": -1.119}
{"reaction": "N#Cc1nc(S)cs1 + methane, C = hydrogen cyanide, C#N + Cc1nc(S)cs1", "type": "exchange of groups with methane", "heat_of_reaction_ev": 0.052}
{"reaction": "N#Cc1nc(S)cs1 + chlorine, ClCl = N#Cc1nc(S)c(Cl)s1 + hydrogen chloride, Cl", "type": "chlorination of the aromatic ring", "heat_of_reaction_ev": -1.037}
{"reaction": "N#Cc1nc(S)cs1 + nitric acid, O[N+](=O)[O-] = N#Cc1nc(S)c([N+](=O)[O-])s1 + water, O", "type": "nitration of the aromatic ring with nitric acid", "heat_of_reaction_ev": -0.991}
{"reaction": "CSC(N)C(=O)OCN(C)C + chlorine, ClCl = CSC(N)(Cl)C(=O)OCN(C)C + hydrogen chloride, Cl", "type": "chlorination of a saturated carbon", "heat_of_reaction_ev": -1.269}
{"reaction": "CSC(N)C(=O)OCN(C)C + water, O = CN(C)CO + CSC(N)C(=O)O", "type": "hydrolysis of the C(=O)-O bond", "heat_of_reaction_ev": 0.218}
{"reaction": "CSC(N)C(=O)OCN(C)C + hydrogen peroxide, OO = CN(C)COC(=O)C(N)S(C)=O + water, O", "type": "oxidation of the sulfur atom with hydrogen peroxide", "heat_of_reaction_ev": -2.219}
{"reaction": "CSC(N)C(=O)OCN(C)C + methane, C = CC(=O)OCN(C)C + CSCN", "type": "exchange of groups with methane", "heat_of_reaction_ev": 0.186}
{"reaction": "Fc1ccc(C2C=CCCC2OC(F)(F)F)cc1 + nitric acid, O[N+](=O)[O-] = O=[N+]([O-])c1cc(C2C=CCCC2OC(F)(F)F)ccc1F + water, O", "type": "nitration of the aromatic ring with nitric acid", "heat_of_reaction_ev": -1.022}
{"reaction": "Fc1ccc(C2C=CCCC2OC(F)(F)F)cc1 + chlorine, ClCl = Fc1ccc(C2(Cl)C=CCCC2OC(F)(F)F)cc1 + hydrogen chloride, Cl", "type": "chlorination of a saturated carbon", "heat_of_reaction_ev": -1.196}
{"reaction": "Fc1ccc(C2C=CCCC2OC(F)(F)F)cc1 + hydrogen chloride, Cl = Fc1ccc(C2CC(Cl)CCC2OC(F)(F)F)cc1", "type": "addition of hydrogen chloride to the C=C bond", "heat_of_reaction_ev": -0.657}
{"reaction": "Fc1ccc(C2C=CCCC2OC(F)(F)F)cc1 + water, O = OC1CCCC(OC(F)(F)F)C1c1ccc(F)cc1", "type": "addition of water to the C=C bond", "heat_of_reaction_ev": -0.449}
{"reaction": "C=Cc1cccc2cc(C(F)(F)F)[nH]c12 + hydrogen, [H][H] = CCc1cccc2cc(C(F)(F)F)[nH]c12", "type": "hydrogenation of the C=C bond", "heat_of_reaction_ev": -1.265}
{"reaction": "C=Cc1cccc2cc(C(F)(F)F)[nH]c12 + chlorine, ClCl = C=Cc1ccc(Cl)c2cc(C(F)(F)F)[nH]c12 + hydrogen chloride, Cl", "type": "chlorination of the aromatic ring", "heat_of_reaction_ev": -1.287}
{"reaction": "C=Cc1cccc2cc(C(F)(F)F)[nH]c12 + hydrogen chloride, Cl = FC(F)(F)c1cc2cccc(CCCl)c2[nH]1", "type": "addition of hydrogen chloride to the C=C bond", "heat_of_reaction_ev": -0.613}
{"reaction": "C=Cc1cccc2cc(C(F)(F)F)[nH]c12 + nitric acid, O[N+](=O)[O-] = C=Cc1c([N+](=O)[O-])ccc2cc(C(F)(F)F)[nH]c12 + water, O", "type": "nitration of the aromatic ring with nitric acid", "heat_of_reaction_ev": -1.217}
{"reaction": "O=Cc1ccccc1F + hydrogen peroxide, OO = O=C(O)c1ccccc1F + water, O", "type": "oxidation of the C(=O)-H group with hydrogen peroxide", "heat_of_reaction_ev": -3.686}
{"reaction": "O=Cc1ccccc1F + hydrogen, [H][H] = OCc1ccccc1F", "type": "hydrogenation of the C=O bond", "heat_of_reaction_ev": -0.662}
{"reaction": "O=Cc1ccccc1F + water, O = OC(O)c1ccccc1F", "type": "hydration of the carbonyl group", "heat_of_reaction_ev": -0.167}
{"reaction": "O=Cc1ccccc1F + chlorine, ClCl = O=Cc1ccc(Cl)cc1F + hydrogen chloride, Cl", "type": "chlorination of the aromatic ring", "heat_of_reaction_ev": -1.233}
{"reaction": "CC=C=CC(N)=O + hydrogen bromide, Br = CC=CC(Br)C(N)=O", "type": "addition of hydrogen bromide to the C=C bond", "heat_of_reaction_ev": -1.064}
{"reaction": "CC=C=CC(N)=O + 1,3-butadiene, C=CC=C = CC=C1CC=CCC1C(N)=O", "type": "Diels-Alder reaction with 1,3-butadiene", "heat_of_reaction_ev": -2.149}
{"reaction": "CC=C=CC(N)=O + hydrogen chloride, Cl = CCC(Cl)=CC(N)=O", "type": "addition of hydrogen chloride to the C=C bond", "heat_of_reaction_ev": -1.075}
{"reaction": "CC=C=CC(N)=O + bromine, BrBr = CC=C(Br)C(Br)C(N)=O", "type": "addition of bromine to the C=C bond", "heat_of_reaction_ev": -1.520}
{"reaction": "O=C(CCl)Oc1ccccc1 + chlorine, ClCl = O=C(Oc1ccccc1)C(Cl)Cl + hydrogen chloride, Cl", "type": "chlorination of a saturated carbon", "heat_of_reaction_ev": -1.022}
{"reaction": "O=C(CCl)Oc1ccccc1 + chlorine, ClCl = O=C(CCl)Oc1ccccc1Cl + hydrogen chloride, Cl", "type": "chlorination of the aromatic ring", "heat_of_reaction_ev": -1.226}
{"reaction": "O=C(CCl)Oc1ccccc1 + water, O = O=C(O)CCl + phenol, Oc1ccccc1", "type": "hydrolysis of the C(=O)-O bond", "heat_of_reaction_ev": -0.081}
{"reaction": "O=C(CCl)Oc1ccccc1 + water, O = O=C(CO)Oc1ccccc1 + hydrogen chloride, Cl", "type": "exchange of chlorine for hydroxyl", "heat_of_reaction_ev": 0.043}
{"reaction": "Cc1coc(F)n1 + chlorine, ClCl = Fc1nc(CCl)co1 + hydrogen chloride, Cl", "type": "chlorination of a saturated carbon", "heat_of_reaction_ev": -1.076}
{"reaction": "Cc1coc(F)n1 + nitric acid, O[N+](=O)[O-] = Cc1nc(F)oc1[N+](=O)[O-] + water, O", "type": "nitration of the aromatic ring with nitric acid", "heat_of_reaction_ev": -0.972}
{"reaction": "C=CC(O)C=CC=O + water, O = C=CC(O)C(O)CC=O", "type": "addition of water to the C=C bond", "heat_of_reaction_ev": -0.428}
{"reaction": "C=CC(O)C=CC=O + hydrogen chloride, Cl = CC(Cl)C(O)C=CC=O", "type": "addition of hydrogen chloride to the C=C bond", "heat_of_reaction_ev": -0.779}
{"reaction": "C=CC(O)C=CC=O = C=CC(=O)C=CC=O + hydrogen, [H][H]", "type": "loss of hydrogen from the alcohol", "heat_of_reaction_ev": 0.615}
{"reaction": "C=CC(O)C=CC=O + methylamine, CN = C=CC(O)C=CC=NC + water, O", "type": "imine formation with methylamine", "heat_of_reaction_ev": -0.232}
{"reaction": "c1cc(C2CC2)[nH]n1 + chlorine, ClCl = Clc1cc(C2CC2)[nH]n1 + hydrogen chloride, Cl", "type": "chlorination of the aromatic ring", "heat_of_reaction_ev": -1.218}
{"reaction": "c1cc(C2CC2)[nH]n1 + chlorine, ClCl = ClC1CC1c1ccn[nH]1 + hydrogen chloride, Cl", "type": "chlorination of a saturated carbon", "heat_of_reaction_ev": -1.216}
{"reaction": "c1cc(C2CC2)[nH]n1 + nitric acid, O[N+](=O)[O-] = O=[N+]([O-])c1cc(C2CC2)[nH]n1 + water, O", "type": "nitration of the aromatic ring with nitric acid", "heat_of_reaction_ev": -1.186}
{"reaction": "c1cc(C2CC2)[nH]n1 + chlorine, ClCl = Clc1cn[nH]c1C1CC1 + hydrogen chloride, Cl", "type": "chlorination of the aromatic ring", "heat_of_reaction_ev": -1.158}